## Reaction thermochemistry (computed, gas phase, 298.15 K, from a machine-learned potential, ±0.03 eV)

{"reaction": "CP(C)c1cn[nH]c1 + ClCl = CP(C)c1cn[nH]c1Cl + Cl", "reaction_enthalpy_ev": -1.133, "delta_g_ev": -1.101}
{"reaction": "CP(C)c1cn[nH]c1 + O[N+](=O)[O-] = CP(C)c1cn[nH]c1[N+](=O)[O-] + O", "reaction_enthalpy_ev": -1.165, "delta_g_ev": -1.076}
{"reaction": "CP(C)c1cn[nH]n1 + ClCl = CP(C)c1n[nH]nc1Cl + Cl", "reaction_enthalpy_ev": -1.143, "delta_g_ev": -1.115}
{"reaction": "CP(C)c1cn[nH]n1 + O[N+](=O)[O-] = CP(C)c1n[nH]nc1[N+](=O)[O-] + O", "reaction_enthalpy_ev": -1.045, "delta_g_ev": -0.965}
{"reaction": "CP(C)c1cncnc1 + O[N+](=O)[O-] = CP(C)c1cnc([N+](=O)[O-])nc1 + O", "reaction_enthalpy_ev": -1.071, "delta_g_ev": -1.018}
{"reaction": "CP(C)c1cncnc1 + ClCl = CP(CCl)c1cncnc1 + Cl", "reaction_enthalpy_ev": -1.179, "delta_g_ev": -1.151}
{"reaction": "CP(C)c1cnncn1 + ClCl = CP(C)c1cnnc(Cl)n1 + Cl", "reaction_enthalpy_ev": -1.248, "delta_g_ev": -1.224}
{"reaction": "CP(C)c1cnncn1 + ClCl = CP(CCl)c1cnncn1 + Cl", "reaction_enthalpy_ev": -1.171, "delta_g_ev": -1.138}
{"reaction": "CP(C)c1cnno1 + ClCl = CP(CCl)c1cnno1 + Cl", "reaction_enthalpy_ev": -1.106, "delta_g_ev": -1.078}
{"reaction": "CP(C)c1cnno1 + O[N+](=O)[O-] = CP(C)c1onnc1[N+](=O)[O-] + O", "reaction_enthalpy_ev": -0.983, "delta_g_ev": -0.907}
{"reaction": "CP(C)c1cnns1 + ClCl = CP(C)c1snnc1Cl + Cl", "reaction_enthalpy_ev": -1.172, "delta_g_ev": -1.141}
{"reaction": "CP(C)c1cnns1 + O[N+](=O)[O-] = CP(C)c1snnc1[N+](=O)[O-] + O", "reaction_enthalpy_ev": -1.044, "delta_g_ev": -0.958}
{"reaction": "CP(C)c1coc(S)c1 + ClCl = CP(C)c1cc(S)oc1Cl + Cl", "reaction_enthalpy_ev": -1.162, "delta_g_ev": -1.135}
{"reaction": "CP(C)c1coc(S)c1 + O[N+](=O)[O-] = CP(C)c1coc(S)c1[N+](=O)[O-] + O", "reaction_enthalpy_ev": -1.278, "delta_g_ev": -1.170}
{"reaction": "CP(C)c1conn1 + O[N+](=O)[O-] = CP(C)c1nnoc1[N+](=O)[O-] + O", "reaction_enthalpy_ev": -0.753, "delta_g_ev": -0.677}
{"reaction": "CP(C)c1conn1 + ClCl = CP(C)c1nnoc1Cl + Cl", "reaction_enthalpy_ev": -1.060, "delta_g_ev": -1.034}